# Calculated reaction thermochemistry (gas phase, 298.15 K, ±3 kJ/mol)

| reaction | type | reaction enthalpy (kJ/mol) |
| --- | --- | --- |
| NNc1[nH]cnc1O + O[N+](=O)[O-] = NNc1[nH]c([N+](=O)[O-])nc1O + O | nitration of the aromatic ring with nitric acid | -116 |
| NNc1[nH]cnc1O + ClCl = NNc1[nH]c(Cl)nc1O + Cl | chlorination of the aromatic ring | -113 |